**Isomers (calculated, gas phase, 298.15 K)**

**C5H8ClNO (±0.18 kcal/mol)**

| isomer | ΔH relative to the lowest isomer listed (kcal/mol) |
| --- | --- |
| N/C=C\[C@H](C=O)CCl | 0.0 |
| N/C=C/[C@H](C=O)CCl | 1.4 |

**C6H11BO2 (±0.19 kcal/mol)**

| isomer | ΔH relative to the lowest isomer listed (kcal/mol) |
| --- | --- |
| C=C(C)/C=C/CB(O)O | 0.0 |
| C=C(C)/C=C\CB(O)O | 3.4 |

**C18H15N3 (±0.3 kcal/mol)**

| isomer | ΔH relative to the lowest isomer listed (kcal/mol) |
| --- | --- |
| C(=N\c1cccc2ncccc12)/c1nccc2c1CCC2 | 0.0 |
| C(=N/c1cccc2ncccc12)/c1nccc2c1CCC2 | 5.0 |

**C7H12O2S (±0.2 kcal/mol)**

| isomer | ΔH relative to the lowest isomer listed (kcal/mol) |
| --- | --- |
| C=C(C)[C@H]1C[C@@H]1S(C)(=O)=O | 0.0 |
| C=C(C)[C@H]1C[C@H]1S(C)(=O)=O | 3.0 |

**C12H26N4O (±0.3 kcal/mol)**

| isomer | ΔH relative to the lowest isomer listed (kcal/mol) |
| --- | --- |
| CC[C@H]1CC[C@@]1(CC)OC1(NN)CNCNC1 | 0.0 |
| CC[C@H]1CC[C@]1(CC)OC1(NN)CNCNC1 | 5.6 |

**C14H29N3OS (±0.3 kcal/mol)**

| isomer | ΔH relative to the lowest isomer listed (kcal/mol) |
| --- | --- |
| CC(C)(C)[C@H]1CCCC[C@H]2SC[C@@H](N)CO[C@@]21NN | 0.0 |
| CC(C)(C)[C@H]1CCCC[C@H]2SC[C@H](N)CO[C@]21NN | 0.5 |
| CC(C)(C)[C@H]1CCCC[C@H]2SC[C@H](N)CO[C@@]21NN | 3.6 |
| CC(C)(C)[C@H]1CCCC[C@H]2SC[C@@H](N)CO[C@]21NN | 4.9 |

**C6H8F3NO (±0.2 kcal/mol)**

| isomer | ΔH relative to the lowest isomer listed (kcal/mol) |
| --- | --- |
| CC(=O)N/C(C)=C/C(F)(F)F | 0.0 |
| CC(=O)N/C(C)=C\C(F)(F)F | 0.1 |

**C11H9ClO (±0.6 kcal/mol)**

| isomer | ΔH relative to the lowest isomer listed (kcal/mol) |
| --- | --- |
| O=C/C=C/C=C/c1ccc(Cl)cc1 | 0.0 |
| C=C/C=C/C(=O)c1ccc(Cl)cc1 | 0.2 |
| C=C/C=C(\Cl)C(=O)c1ccccc1 | 2.4 |
| C=C/C=C(/C=O)c1ccc(Cl)cc1 | 2.4 |
| C=CC(=C=O)Cc1ccc(Cl)cc1 | 8.1 |
| C=CCC(=C=O)c1ccc(Cl)cc1 | 10.0 |
| C#CCC(=O)Cc1ccc(Cl)cc1 | 18.4 |
| Clc1ccc(C=C=C[C@H]2CO2)cc1 | 40.9 |